Isomers of C14H11F3, computed (gas phase, 298.15 K, ±0.012 eV)

isomer: ΔH relative to the lowest isomer listed (eV)
C#CC/C=C/C=C/c1ccc(C(F)(F)F)cc1: 0.000
C#CC/C=C\C=C\c1ccc(C(F)(F)F)cc1: 0.088
C#CC/C=C/C=C\c1ccc(C(F)(F)F)cc1: 0.090
C#CC/C=C\C=C/c1ccc(C(F)(F)F)cc1: 0.194